Geometry of C#C[C@H]1CCC[C@H]1S[C@@]1(C=O)C[C@H](C(C)=O)SN1, C13H17NO2S2 (computed, gas phase, Å, at the energy minimum)

35
C#C[C@H]1CCC[C@H]1S[C@@]1(C=O)C[C@H](C(C)=O)SN1
C 4.782 1.902 -1.445
C 0.142 2.070 0.684
H 2.249 -0.260 1.787
C -1.821 -0.376 0.507
H -3.601 -0.325 -1.503
H -5.002 -0.552 0.405
H -4.448 -2.185 0.729
H -1.905 0.620 0.069
S -0.295 -0.427 1.465
H 4.837 1.051 -2.123
C -1.950 -1.392 -0.645
C -3.041 -0.664 1.393
C -4.123 -1.193 0.423
S 2.276 -0.458 -1.231
H 4.090 -0.057 0.302
H -3.817 -2.074 -1.577
N 0.833 0.376 -0.910
H 2.374 1.510 1.760
H -3.347 0.228 1.935
H 4.800 2.832 -2.005
H 0.773 1.241 -1.440
C 3.537 1.833 -0.606
O 2.796 2.783 -0.452
C 2.183 0.624 1.154
H -2.786 -1.426 2.130
O -0.492 2.623 -0.179
H -1.157 -4.866 0.452
C -1.620 -2.751 -0.220
C -3.448 -1.258 -0.960
H 0.254 2.494 1.694
H -1.313 -1.108 -1.481
C 0.774 0.704 0.509
H 5.651 1.859 -0.787
C -1.384 -3.877 0.142
C 3.199 0.503 0.025

Rotational constants (GHz): 0.746, 0.220, 0.198